Interaction energies (calculated, isolated molecules, molecules kept rigid in the shapes that they have in contact, zero with the same shapes far apart, machine-learned potential, ±0.1 kcal/mol)

**O[C@@H](S)Br and benzene, c1ccccc1, Br···C**

| distance (Å) | energy (kcal/mol) |
| --- | --- |
| 3.47 | -3.4 |
| 3.67 | -5.3 |
| 3.87 | -5.7 |
| 4.07 | -5.5 |
| 4.27 | -4.9 |
| 4.57 | -3.9 |
| 4.87 | -3.0 |
| 5.37 | -1.9 |
| 5.87 | -1.2 |
| 6.87 | -0.5 |
| 7.87 | -0.2 |
| 9.87 | -0.1 |

**C/C=C(/O)CN and dimethylamine, CNC, H···N**

| distance (Å) | energy (kcal/mol) |
| --- | --- |
| 1.81 | -4.8 |
| 2.01 | -7.5 |
| 2.21 | -8.2 |
| 2.41 | -7.8 |
| 2.61 | -6.9 |
| 2.91 | -5.5 |
| 3.21 | -4.2 |
| 3.71 | -2.5 |
| 4.21 | -1.5 |
| 5.21 | -0.5 |
| 6.21 | -0.2 |
| 8.21 | 0.0 |

**toluene, Cc1ccccc1 and fluorine, FF, C···F**

| distance (Å) | energy (kcal/mol) |
| --- | --- |
| 2.53 | -0.5 |
| 2.73 | -1.4 |
| 2.93 | -1.5 |
| 3.13 | -1.5 |
| 3.33 | -1.3 |
| 3.63 | -0.9 |
| 3.93 | -0.7 |
| 4.43 | -0.4 |
| 4.93 | -0.2 |
| 5.93 | -0.1 |
| 6.93 | 0.0 |
| 8.93 | 0.0 |